Computed bonds broken and formed (gas phase, 298.15 K, bond dissociation enthalpies in kJ/mol, ±3 kJ/mol):

CP(C)C1CCC1c1cccs1 + O -> OC1CCC1c1cccs1 + CPC; broken C-P in CP(C)C1CCC1c1cccs1 313.5, O-H in O 496.4; formed C-O in OC1CCC1c1cccs1 412.5, P-H in CPC 335.3; ΔH 809.9 - 747.8 = 62.1 kJ/mol

Nc1ccc(C=COc2ccccc2)cc1 + Br -> NBr + C(=Cc1ccccc1)Oc1ccccc1; broken N-C in Nc1ccc(C=COc2ccccc2)cc1 436.8, Br-H in Br 364.7; formed N-Br in NBr 217.8, C-H in C(=Cc1ccccc1)Oc1ccccc1 472.3; ΔH 801.5 - 690.1 = 111.4 kJ/mol